Computed reaction enthalpies from bond strengths (isolated molecules, 298.15 K, bond dissociation enthalpies in kJ/mol, ±2 kJ/mol):

CC(=O)Oc1ncc(N(C)C)cn1 + F -> CC(=O)F + CN(C)c1cnc(O)nc1
Broken: C-O in CC(=O)Oc1ncc(N(C)C)cn1 316, F-H in F 570
Formed: C-F in CC(=O)F 509, O-H in CN(C)c1cnc(O)nc1 379
ΔH = 886 - 888 = -2 kJ/mol